A distorted molecule: calculated positions (Å) and forces (eV/Å, ±0.009); atoms in the order of the SMILES, hydrogens last

CC(=O)Oc1cc(-c2ccc(Cl)cc2)on1

Energy above the relaxed shape: 1.263 eV

atom x y z Fx Fy Fz
C1 3.603 1.866 3.385 0.031 -0.047 0.004
C2 2.753 1.094 2.426 0.105 0.043 0.087
O3 3.106 0.189 1.728 0.000 -0.027 -0.056
O4 1.475 1.583 2.458 -0.385 -0.130 -0.174
C5 0.522 1.037 1.653 -3.262 1.101 1.851
C6 0.635 0.339 0.426 -0.195 0.819 1.490
C7 -0.666 0.127 0.085 -0.637 0.324 0.600
C8 -1.298 -0.534 -1.049 -0.043 0.062 0.110
C9 -2.688 -0.636 -1.132 -0.062 -0.035 -0.038
C10 -3.282 -1.271 -2.214 -0.009 0.041 0.055
C11 -2.481 -1.801 -3.215 0.045 -0.031 -0.045
Cl12 -3.217 -2.596 -4.563 0.003 0.010 0.009
C13 -1.096 -1.708 -3.152 -0.021 -0.021 -0.030
C14 -0.510 -1.074 -2.068 0.004 0.018 0.040
O15 -1.478 0.652 1.023 -2.700 -0.829 -1.420
N16 -0.962 1.275 2.100 7.080 -1.397 -2.575
H17 3.578 2.921 3.126 -0.001 0.022 -0.007
H18 4.619 1.489 3.344 -0.025 0.013 0.006
H19 3.200 1.762 4.390 -0.002 0.001 0.004
H20 1.526 0.035 -0.084 0.050 0.051 0.075
H21 -3.302 -0.222 -0.347 0.004 0.005 0.002
H22 -4.356 -1.355 -2.283 0.005 0.000 0.001
H23 -0.492 -2.129 -3.942 -0.010 0.011 0.017
H24 0.566 -1.001 -2.015 0.024 -0.003 -0.006